Calculated positions (Å) and forces (eV/Å, ±0.009), distorted molecules. Atoms in the order of the SMILES, hydrogens last

## C=CC[C@@H](O)C(O)O

Energy above the relaxed shape: 0.208 eV

{"atoms": ["C", "C", "C", "C", "O", "C", "O", "O", "H", "H", "H", "H", "H", "H", "H", "H", "H", "H"],
 "positions": [[3.127, 0.102, 0.034], [1.963, -0.429, 0.404], [0.688, 0.346, 0.518], [-0.406, -0.221, -0.364], [-0.763, -1.558, 0.06], [-1.681, 0.608, -0.311], [-2.551, 0.008, -1.25], [-2.243, 0.619, 0.964], [3.214, 1.155, -0.204], [4.022, -0.499, -0.038], [1.902, -1.485, 0.636], [0.861, 1.388, 0.245], [0.327, 0.333, 1.55], [-0.068, -0.263, -1.402], [-1.363, -1.896, -0.496], [-1.49, 1.65, -0.573], [-3.42, 0.394, -1.117], [-2.168, -0.284, 1.297]],
 "forces": [[-0.003, 0.011, -0.005], [-0.004, -0.004, 0.01], [-0.071, -0.329, 0.145], [-0.535, -0.601, -0.286], [4.0, 2.518, 3.521], [0.003, 0.033, -0.051], [0.02, 0.033, 0.01], [0.022, -0.028, 0.029], [0.003, -0.01, -0.001], [0.004, 0.003, 0.002], [-0.001, -0.009, 0.001], [-0.052, -0.018, -0.042], [0.028, 0.009, 0.0], [0.016, 0.06, 0.009], [-3.392, -1.68, -3.334], [-0.007, -0.016, 0.014], [-0.011, 0.011, -0.002], [-0.02, 0.017, -0.019]]}

## OB(O)C=C=CCCc1ccccc1

Energy above the relaxed shape: 0.356 eV

{"atoms": ["O", "B", "O", "C", "C", "C", "C", "C", "C", "C", "C", "C", "C", "C", "H", "H", "H", "H", "H", "H", "H", "H", "H", "H", "H", "H", "H"],
 "positions": [[-4.952, -3.403, -0.574], [-3.635, -3.16, -0.635], [-2.772, -4.067, -0.066], [-3.164, -1.9, -1.334], [-1.887, -1.521, -1.4], [-0.59, -1.315, -1.454], [0.131, -0.523, -0.343], [0.676, 0.777, -0.949], [1.487, 1.556, 0.063], [2.854, 1.299, 0.255], [3.582, 1.915, 1.245], [2.945, 2.875, 2.068], [1.605, 3.118, 1.921], [0.837, 2.461, 0.959], [-5.117, -4.201, -0.073], [-1.847, -3.759, -0.16], [-3.891, -1.176, -1.755], [-0.075, -1.683, -2.297], [-0.529, -0.321, 0.445], [0.933, -1.123, 0.067], [-0.123, 1.38, -1.283], [1.296, 0.56, -1.814], [3.336, 0.592, -0.377], [4.629, 1.738, 1.361], [3.501, 3.377, 2.838], [1.122, 3.837, 2.568], [-0.164, 2.665, 0.816]],
 "forces": [[-0.757, -0.139, 0.105], [0.671, -0.85, 0.425], [0.797, 0.536, -0.172], [0.856, 2.266, -0.843], [-0.648, -0.833, -0.059], [-0.971, 0.615, 1.871], [0.539, -0.551, -2.332], [1.281, -0.241, 0.949], [-0.566, 0.466, 1.126], [-0.746, 0.01, -0.132], [-0.694, 1.321, 0.684], [0.99, -1.009, -0.362], [-1.104, 0.257, 0.004], [3.112, -1.145, -0.966], [-0.15, -0.144, 0.022], [-0.86, -0.367, 0.106], [0.348, -0.599, 0.265], [0.769, -0.225, -0.791], [-1.072, 0.355, 1.064], [0.337, -0.095, -0.01], [-1.062, 0.612, -0.422], [0.084, -0.155, -0.122], [0.294, -0.459, -0.486], [0.411, -0.201, 0.041], [0.139, 0.128, 0.095], [-0.003, 0.027, 0.035], [-1.994, 0.421, -0.093]]}

## FC(F)/C=C/C1CC1

Energy above the relaxed shape: 1.032 eV

{"atoms": ["F", "C", "F", "C", "C", "C", "C", "C", "H", "H", "H", "H", "H", "H", "H", "H"],
 "positions": [[2.699, 1.86, -0.682], [2.121, 1.628, 0.496], [1.903, 2.704, 1.23], [0.74, 1.012, 0.305], [0.394, -0.182, 0.598], [-0.894, -0.939, 0.393], [-1.09, -1.578, -0.944], [-1.843, -0.388, -0.658], [2.719, 0.935, 1.111], [-0.061, 1.666, -0.267], [1.103, -0.854, 1.195], [-1.308, -1.372, 1.315], [-1.589, -2.66, -0.815], [-0.307, -1.551, -1.629], [-1.606, 0.483, -1.193], [-2.899, -0.532, -0.406]],
 "forces": [[0.4, 0.792, -0.179], [-2.197, -3.242, 1.022], [0.66, 2.095, 0.207], [-0.724, 4.258, -3.015], [-0.058, -5.197, 2.649], [0.722, 2.105, -0.052], [-1.348, -4.869, 1.363], [-2.102, -0.346, 1.472], [0.284, 0.283, -0.519], [1.895, -1.01, 1.204], [-0.509, 1.086, -0.926], [0.166, 0.031, -0.774], [0.951, 2.646, -0.798], [1.184, 0.041, -0.945], [0.266, 1.024, -0.389], [0.409, 0.303, -0.322]]}

## O=C1NC(=O)[C@@H](C2CC2)[C@@H]1[N+](=O)[O-]

Energy above the relaxed shape: 3.545 eV

{"atoms": ["O", "C", "N", "C", "O", "C", "C", "C", "C", "C", "N", "O", "O", "H", "H", "H", "H", "H", "H", "H", "H"],
 "positions": [[3.204, -0.003, -1.54], [2.227, -0.394, -1.027], [1.753, -1.55, -0.553], [0.36, -1.708, -0.037], [-0.216, -2.607, 0.431], [-0.206, -0.397, -0.145], [-0.472, 0.19, 1.31], [-1.619, 1.326, 1.418], [-1.733, -0.119, 1.795], [0.977, 0.573, -0.891], [0.476, 0.943, -2.259], [0.193, 0.11, -2.889], [0.292, 2.141, -2.484], [2.33, -2.269, -0.743], [-1.111, -0.403, -0.684], [0.345, 0.402, 2.03], [-1.436, 2.114, 2.006], [-2.08, 1.481, 0.491], [-1.868, -0.219, 2.885], [-2.621, -0.777, 1.459], [1.173, 1.417, -0.404]],
 "forces": [[3.015, -0.48, -0.871], [-5.655, 2.909, 0.648], [-1.682, -0.798, 1.227], [2.829, 2.188, -1.566], [0.073, -2.859, 0.575], [2.521, 5.449, 1.091], [1.645, 1.36, -2.79], [1.044, -4.419, -2.884], [-5.694, -1.288, 4.614], [-1.94, -4.605, -0.575], [2.996, 10.117, 8.88], [-3.653, -11.23, -9.303], [0.363, 0.423, 0.067], [2.038, -3.573, -0.146], [-1.047, 0.088, -0.617], [-0.361, -0.697, -0.852], [0.423, 2.355, 2.413], [-0.367, 0.768, -1.149], [0.649, -0.122, -0.29], [2.087, 1.075, -0.623], [0.718, 3.339, 2.15]]}

## N[C@@](O)(S)CB(O)O

Energy above the relaxed shape: 2.383 eV

{"atoms": ["N", "C", "O", "S", "C", "B", "O", "O", "H", "H", "H", "H", "H", "H", "H", "H"],
 "positions": [[-1.359, 1.652, -0.654], [-0.501, 0.893, 0.01], [0.826, 1.389, 0.133], [-1.267, 0.601, 1.704], [-0.324, -0.493, -0.697], [0.735, -1.675, -0.129], [1.704, -1.141, 0.549], [0.408, -2.89, -0.405], [-1.221, 1.809, -1.495], [-1.556, 2.593, -0.155], [0.654, 2.147, 0.67], [-0.202, -0.085, 2.164], [-0.033, -0.219, -1.719], [-1.418, -0.92, -0.962], [1.795, -0.17, 0.776], [1.168, -3.359, 0.154]],
 "forces": [[-4.758, 3.436, 9.437], [1.897, -5.177, 1.354], [-0.059, -0.061, 0.164], [0.619, 0.199, -0.345], [-2.475, -1.142, -1.23], [-4.081, 6.588, -1.583], [3.621, 0.634, 2.657], [3.062, -4.522, 1.984], [1.853, 1.439, -9.946], [0.305, -2.144, -1.134], [0.633, 1.132, 0.636], [-0.244, 0.143, 0.018], [0.496, 0.012, -0.091], [2.293, 0.827, 1.087], [-0.817, -1.711, -1.114], [-2.345, 0.347, -1.896]]}

## CC(C)(C)CC(=O)Cc1ccc(C#N)cc1

Energy above the relaxed shape: 3.088 eV

{"atoms": ["C", "C", "C", "C", "C", "C", "O", "C", "C", "C", "C", "C", "C", "N", "C", "C", "H", "H", "H", "H", "H", "H", "H", "H", "H", "H", "H", "H", "H", "H", "H", "H", "H"],
 "positions": [[1.768, -1.57, 0.23], [0.647, -2.054, 1.114], [0.323, -3.526, 0.735], [0.981, -1.918, 2.605], [-0.548, -1.252, 0.868], [-1.152, -0.999, -0.556], [-0.878, -1.784, -1.57], [-2.058, 0.16, -0.766], [-1.341, 1.383, -0.936], [-0.423, 1.498, -2.053], [0.314, 2.698, -2.269], [0.362, 3.768, -1.394], [1.097, 4.782, -1.517], [1.764, 5.739, -1.698], [-0.519, 3.565, -0.128], [-1.351, 2.433, 0.068], [2.697, -2.084, 0.391], [1.516, -1.662, -0.847], [1.912, -0.579, 0.405], [-0.035, -3.555, -0.307], [1.208, -4.164, 0.958], [-0.512, -3.864, 1.415], [1.328, -0.869, 2.874], [0.145, -2.187, 3.22], [1.847, -2.604, 2.826], [-0.39, -0.076, 1.246], [-1.416, -1.498, 1.446], [-2.736, 0.234, 0.144], [-2.655, -0.081, -1.683], [-0.404, 0.703, -2.803], [0.965, 2.688, -3.139], [-0.535, 4.397, 0.514], [-1.907, 2.366, 0.834]],
 "forces": [[-0.447, -1.885, -1.35], [0.491, -1.599, -0.219], [-0.487, 0.001, 1.343], [2.099, 0.324, -0.276], [-1.82, 5.392, -1.071], [2.571, -4.53, -3.083], [-1.152, 3.31, 4.093], [-2.94, -1.763, 0.734], [3.309, 3.156, -0.61], [-1.458, 1.287, 1.322], [0.269, -1.678, -0.597], [-7.969, -8.985, 4.443], [6.299, 9.119, -1.501], [-0.963, -1.461, 0.415], [0.682, -0.957, -3.139], [5.534, 0.881, -7.618], [0.362, -0.386, 0.222], [0.03, -0.154, 0.653], [0.648, 2.999, 0.531], [0.455, -0.272, 0.474], [-0.639, 0.32, -0.506], [0.732, 0.084, -0.722], [-0.539, -1.186, -0.407], [-0.409, -0.151, 0.359], [-0.858, 0.609, -0.006], [-0.069, -2.699, -0.788], [-0.512, -0.636, 0.628], [0.536, -0.102, -1.127], [0.308, 0.179, 0.885], [0.115, 0.278, 0.348], [-0.118, 0.257, 0.037], [-0.034, 0.711, 0.985], [-4.026, -0.466, 5.548]]}

## C/N=C(\CS(C)(=O)=O)P(C)C

Energy above the relaxed shape: 0.544 eV

{"atoms": ["C", "N", "C", "C", "S", "C", "O", "O", "P", "C", "C", "H", "H", "H", "H", "H", "H", "H", "H", "H", "H", "H", "H", "H", "H"],
 "positions": [[0.842, 1.912, 1.713], [0.567, 0.51, 1.449], [-0.072, 0.128, 0.417], [-0.637, 1.012, -0.677], [0.557, 1.586, -1.883], [1.258, 0.116, -2.557], [-0.192, 2.24, -2.915], [1.51, 2.238, -1.246], [-0.326, -1.677, 0.139], [0.283, -2.348, 1.721], [-2.142, -1.747, 0.441], [0.276, 2.62, 1.108], [1.899, 2.092, 1.526], [0.65, 2.092, 2.769], [-1.062, 1.939, -0.291], [-1.406, 0.497, -1.251], [0.474, -0.494, -2.995], [1.948, 0.463, -3.324], [1.788, -0.424, -1.779], [0.014, -3.402, 1.77], [-0.14, -1.81, 2.568], [1.367, -2.26, 1.762], [-2.408, -1.295, 1.396], [-2.688, -1.252, -0.36], [-2.446, -2.794, 0.447]],
 "forces": [[-0.002, -0.043, -0.022], [0.028, 0.016, 0.033], [-0.036, 0.021, -0.032], [-0.11, -0.117, -0.151], [-7.406, -5.029, -4.98], [-0.179, -0.059, -0.091], [-0.079, -0.128, 0.001], [7.791, 5.402, 5.202], [0.0, -0.017, 0.004], [0.014, 0.023, -0.016], [-0.009, -0.033, -0.006], [-0.022, 0.006, 0.0], [0.014, 0.006, 0.012], [0.008, 0.019, -0.014], [-0.006, 0.004, -0.002], [-0.035, -0.006, 0.062], [0.049, -0.051, -0.024], [-0.013, -0.008, -0.002], [-0.002, -0.019, 0.005], [-0.001, -0.019, 0.002], [-0.004, -0.001, 0.011], [-0.012, -0.002, 0.0], [-0.005, 0.007, 0.014], [0.003, 0.004, -0.002], [0.013, 0.025, -0.003]]}

## C[C@@H](C=O)/C=C\Cc1ccccc1

Energy above the relaxed shape: 0.411 eV

{"atoms": ["C", "C", "C", "O", "C", "C", "C", "C", "C", "C", "C", "C", "C", "H", "H", "H", "H", "H", "H", "H", "H", "H", "H", "H", "H", "H", "H"],
 "positions": [[2.576, 0.52, -2.227], [1.486, 0.323, -1.147], [1.868, -0.843, -0.256], [2.872, -1.478, -0.337], [1.401, 1.559, -0.262], [0.257, 2.072, 0.119], [-1.117, 1.535, -0.148], [-1.411, 0.245, 0.49], [-1.256, 0.053, 1.842], [-1.569, -1.122, 2.484], [-1.923, -2.204, 1.737], [-2.125, -2.081, 0.343], [-1.895, -0.866, -0.241], [2.26, 1.373, -2.914], [2.644, -0.392, -2.817], [3.515, 0.756, -1.801], [0.542, 0.077, -1.568], [1.112, -1.094, 0.5], [2.329, 2.026, 0.034], [0.356, 2.968, 0.781], [-1.857, 2.308, 0.128], [-1.21, 1.446, -1.247], [-0.911, 0.916, 2.422], [-1.373, -1.225, 3.538], [-2.175, -3.164, 2.159], [-2.515, -2.863, -0.246], [-2.06, -0.718, -1.322]],
 "forces": [[-2.257, 0.674, -1.214], [2.421, 0.669, 0.448], [-1.327, 0.402, 0.143], [1.265, -0.57, -0.188], [0.393, -1.292, -1.144], [-0.506, 1.843, 1.931], [-0.093, 1.354, -1.375], [-0.767, -1.815, -0.13], [0.295, 1.771, 0.722], [0.892, -0.197, 0.45], [-1.138, -1.324, -1.417], [0.25, 0.736, 1.447], [0.409, 1.428, -1.184], [0.463, -1.073, 0.832], [0.237, 0.091, -0.051], [0.902, 0.126, 0.468], [-0.919, -0.036, -0.416], [-0.162, -0.001, 0.228], [0.135, -0.054, -0.025], [-0.397, -0.727, -0.629], [0.257, -0.399, 0.046], [-0.129, -0.137, 0.378], [-0.052, -0.383, -0.035], [-0.208, 0.045, 0.174], [0.191, -0.002, 0.364], [-0.202, -0.922, -0.372], [0.044, -0.212, 0.552]]}